Geometry and vibrations (computed, gas phase, Å, at the energy minimum)

O=C(O)/C=C\C=C\Cl, C5H5ClO2:

13
O=C(O)/C=C\C=C\Cl
H 0.77 1.37 -1.22
C -0.53 -0.34 -1.11
H 1.43 1.51 1.05
Cl -1.86 -1.41 -3.18
C 0.75 0.73 0.75
H -0.40 0.45 -3.08
O 0.85 0.18 3.01
O -0.44 -1.12 1.72
C 0.30 -0.17 1.83
C 0.37 0.64 -0.53
H -0.96 -1.10 -0.47
C -0.81 -0.29 -2.42
H 0.52 -0.45 3.66

Harmonic vibrations (cm^-1): 46, 99, 135, 179, 252, 323, 394, 424, 553, 610, 717, 725, 824, 855, 881, 895, 978, 1020, 1118, 1168, 1234, 1265, 1316, 1338, 1460, 1620, 1678, 1791, 3155, 3203, 3214, 3232, 3776
Zero-point energy: 57.9 kcal/mol
Entropy at 298.15 K (vibrations below 60 cm^-1 counted as 60): 379.5 J/(mol K)
Rotational constants (GHz): 5.606, 0.617, 0.556

C#Cc1cccc(CN)n1, C8H8N2:

18
C#Cc1cccc(CN)n1
N -0.90 2.71 0.86
C -0.18 -0.83 1.52
H 1.10 -0.58 -4.77
C 0.65 -0.65 -2.55
C -0.08 1.71 1.53
H -1.86 2.39 0.83
C 0.01 0.38 0.83
H 0.93 2.11 1.62
C 0.89 -0.62 -3.73
N 0.27 0.43 -0.47
C 0.21 -1.98 -0.54
H -0.45 1.57 2.55
C 0.37 -0.73 -1.14
H -0.40 -0.82 2.57
H -0.21 -2.97 1.32
C -0.07 -2.02 0.82
H 0.29 -2.88 -1.13
H -0.59 2.77 -0.10

Harmonic vibrations (cm^-1): 40, 117, 132, 164, 242, 307, 355, 384, 454, 489, 537, 567, 644, 661, 665, 716, 753, 812, 890, 907, 926, 974, 1007, 1008, 1102, 1127, 1163, 1177, 1237, 1272, 1279, 1377, 1400, 1451, 1482, 1490, 1619, 1628, 1673, 2171, 3048, 3098, 3188, 3203, 3218, 3462, 3493, 3575
Zero-point energy: 89.6 kcal/mol
Entropy at 298.15 K (vibrations below 60 cm^-1 counted as 60): 393.8 J/(mol K)
Rotational constants (GHz): 2.127, 1.025, 0.712

c1nnc2c(n1)NCC2, C5H6N4:

15
c1nnc2c(n1)NCC2
C -0.75 -1.69 0.22
N 0.83 1.45 1.14
N 0.13 1.28 -1.58
H -0.51 -2.75 0.12
N -0.46 -0.98 -1.03
H 1.07 -1.49 1.40
H -0.36 -0.89 2.23
C 0.36 0.36 0.62
C 0.64 2.37 -0.96
H -1.00 -1.13 -1.86
C 0.12 -0.97 1.27
H -1.81 -1.60 0.47
H 0.78 3.25 -1.58
C 0.00 0.27 -0.75
N 0.97 2.52 0.31

Harmonic vibrations (cm^-1): 134, 191, 283, 365, 437, 495, 561, 589, 645, 706, 775, 808, 875, 933, 949, 975, 1004, 1058, 1077, 1173, 1202, 1246, 1265, 1281, 1319, 1350, 1402, 1436, 1483, 1501, 1542, 1618, 1657, 3036, 3066, 3122, 3139, 3203, 3638
Zero-point energy: 73.7 kcal/mol
Entropy at 298.15 K (vibrations below 60 cm^-1 counted as 60): 338.4 J/(mol K)
Rotational constants (GHz): 3.828, 1.660, 1.181

Cc1ncc(CS[C@H]2CCNC2)nc1Cl, C10H14ClN3S:

29
Cc1ncc(CS[C@H]2CCNC2)nc1Cl
H 1.26 -3.69 -0.81
H 0.91 0.00 -0.55
C -2.03 4.31 0.62
C -1.10 1.17 2.23
H -1.40 4.71 -0.17
H 3.44 -3.28 -1.33
C -1.24 0.23 1.22
C 1.18 -1.05 -0.44
H -3.07 4.46 0.31
N 1.36 -3.11 -1.64
C 2.68 -1.30 -0.69
H -1.19 -1.54 2.42
H 3.21 -1.49 0.24
H -1.85 4.85 1.55
C -0.93 -1.22 1.41
H -0.52 -2.24 -1.21
C -1.75 2.86 0.84
C -1.89 1.90 -0.17
H 3.15 -0.43 -1.15
H -1.50 -1.81 0.70
H 0.45 -1.41 -2.43
H -0.77 0.86 3.22
Cl -2.40 2.39 -1.74
S 0.84 -1.57 1.26
N -1.35 2.46 2.05
H 2.95 -2.22 -2.65
C 2.71 -2.53 -1.63
N -1.65 0.61 -0.00
C 0.50 -1.95 -1.48

Harmonic vibrations (cm^-1): 15, 23, 37, 57, 97, 127, 141, 160, 217, 229, 245, 294, 317, 368, 386, 434, 464, 470, 519, 622, 624, 687, 695, 730, 740, 782, 785, 821, 865, 887, 918, 932, 935, 948, 958, 1003, 1006, 1019, 1063, 1106, 1112, 1126, 1151, 1178, 1212, 1231, 1242, 1252, 1288, 1291, 1298, 1312, 1325, 1336, 1368, 1371, 1415, 1461, 1476, 1483, 1489, 1492, 1493, 1498, 1517, 1569, 1610, 3034, 3049, 3051, 3057, 3071, 3094, 3107, 3114, 3124, 3125, 3132, 3161, 3182, 3500
Zero-point energy: 147.4 kcal/mol
Entropy at 298.15 K (vibrations below 60 cm^-1 counted as 60): 515.6 J/(mol K)
Rotational constants (GHz): 0.852, 0.269, 0.230

C#CC/C(=C\C#N)C1CC1, C9H9N:

19
C#CC/C(=C\C#N)C1CC1
C 0.46 0.10 0.20
C -1.02 1.91 0.97
H -1.77 -1.11 -2.12
C 2.75 0.48 0.94
H -0.02 1.87 -0.86
C 1.67 -0.37 0.56
H -0.00 -0.73 -2.36
C -0.39 -2.18 -0.74
C -0.78 -1.10 -1.71
H 0.62 -2.55 -0.78
H -1.56 -0.62 0.29
C -2.00 2.16 1.62
H -2.86 2.40 2.20
C -0.63 -0.79 -0.23
H -1.13 -2.93 -0.49
C 0.16 1.58 0.18
H 1.87 -1.43 0.58
H 1.01 2.15 0.53
N 3.63 1.17 1.24

Harmonic vibrations (cm^-1): 37, 60, 110, 133, 139, 225, 257, 320, 352, 406, 486, 508, 572, 644, 649, 662, 762, 795, 832, 858, 908, 920, 970, 981, 1015, 1054, 1087, 1109, 1138, 1186, 1205, 1235, 1260, 1316, 1356, 1432, 1471, 1474, 1517, 1686, 2179, 2272, 3037, 3102, 3147, 3156, 3169, 3207, 3237, 3249, 3463
Zero-point energy: 94.8 kcal/mol
Entropy at 298.15 K (vibrations below 60 cm^-1 counted as 60): 419.8 J/(mol K)
Rotational constants (GHz): 1.410, 1.121, 0.684

CNc1coc(NC(C)C)n1, C7H13N3O:

24
CNc1coc(NC(C)C)n1
H -0.13 1.57 3.85
H 1.74 0.08 2.87
C -0.02 2.20 2.96
H 0.38 0.05 -3.27
H 2.53 1.47 2.14
H -1.72 -2.67 -1.42
C -0.61 -0.27 0.30
C -0.47 -1.73 -3.95
C -1.20 -1.79 -1.12
H -1.54 -1.53 -4.02
N -0.64 0.39 1.49
H 2.04 0.11 1.13
H 0.73 2.96 3.19
C 0.41 1.37 1.77
H -0.97 2.69 2.78
O -1.36 -1.38 0.21
N 0.19 -0.89 -2.97
H -0.01 -1.57 -4.92
H 0.46 2.01 0.88
H -0.93 -0.18 2.26
C -0.35 -0.91 -1.70
H -0.34 -2.77 -3.67
C 1.76 0.71 1.99
N 0.03 0.07 -0.78

Harmonic vibrations (cm^-1): 52, 66, 102, 110, 185, 208, 233, 251, 267, 317, 338, 374, 434, 465, 514, 522, 570, 588, 684, 731, 760, 806, 868, 936, 959, 980, 1002, 1036, 1102, 1103, 1160, 1166, 1182, 1194, 1212, 1255, 1313, 1327, 1368, 1401, 1406, 1424, 1462, 1492, 1493, 1496, 1502, 1510, 1518, 1533, 1552, 1659, 1690, 2995, 3031, 3034, 3079, 3080, 3105, 3116, 3132, 3135, 3140, 3320, 3600, 3601
Zero-point energy: 129.0 kcal/mol
Entropy at 298.15 K (vibrations below 60 cm^-1 counted as 60): 444.1 J/(mol K)
Rotational constants (GHz): 2.925, 0.534, 0.487